**Conformers, computed (isolated molecules, atoms numbered as in the SMILES, hydrogens last, ±0.4 kJ/mol)**

CO[C@H]1[C@H]2CN[C@@H]3CNCC[C@]32CCN1CCN

conformer,shape,relative energy (kJ/mol)
1,C1-O2-C3-C4 89°; C14-N15-C16-C17 84°; N15-C16-C17-N18 63°; C16-C17-N18-H43 -46°,0.00
2,C1-O2-C3-C4 92°; C14-N15-C16-C17 166°; N15-C16-C17-N18 -58°; C16-C17-N18-H43 -179°,1.28
3,C1-O2-C3-C4 91°; C14-N15-C16-C17 167°; N15-C16-C17-N18 -175°; C16-C17-N18-H43 69°,5.12
4,C1-O2-C3-C4 174°; C14-N15-C16-C17 82°; N15-C16-C17-N18 60°; C16-C17-N18-H43 -50°,5.87

CO[C@H]1[C@H]2CN[C@@H]3CNCC[C@@]32CCN1CCN

conformer,shape,relative energy (kJ/mol)
1,C1-O2-C3-C4 122°; C14-N15-C16-C17 -165°; N15-C16-C17-N18 57°; C16-C17-N18-H43 71°; O2 on C3 axial; C5 on C4 equatorial; C11 on C12 equatorial; C7 on C12 axial; C16 on N15 equatorial; N6 on C7 axial; C13 on C12 axial; C4 on C12 equatorial,0.00
2,C1-O2-C3-C4 168°; C14-N15-C16-C17 149°; N15-C16-C17-N18 -64°; C16-C17-N18-H43 46°,0.13
3,C1-O2-C3-C4 121°; C14-N15-C16-C17 50°; N15-C16-C17-N18 175°; C16-C17-N18-H43 180°; O2 on C3 axial; C5 on C4 equatorial; C11 on C12 equatorial; C7 on C12 axial; C16 on N15 equatorial; N6 on C7 axial; C13 on C12 axial; C4 on C12 equatorial,9.67
4,C1-O2-C3-C4 169°; C14-N15-C16-C17 76°; N15-C16-C17-N18 57°; C16-C17-N18-H43 -57°,10.14
5,C1-O2-C3-C4 113°; C14-N15-C16-C17 63°; N15-C16-C17-N18 -72°; C16-C17-N18-H43 -164°; O2 on C3 axial; C5 on C4 equatorial; C11 on C12 equatorial; C7 on C12 axial; C16 on N15 equatorial; N6 on C7 axial; C13 on C12 axial; C4 on C12 equatorial,14.02